## Enthalpies of isomers, calculated (isolated molecules, 298.15 K)

### C5H13N3 (±0.8 kJ/mol)

isomer	enthalpy above the lowest of these (kJ/mol)
N[C@H]1CCC[C@@H](N)N1	0
N[C@H]1CCC[C@H](N)N1	9

### C15H20 (±1 kJ/mol)

isomer	enthalpy above the lowest of these (kJ/mol)
Cc1ccc([C@H]2C[C@@H]3CCC[C@H]2C3)cc1	0
Cc1ccc([C@H]2C[C@H]3CCC[C@@H]2C3)cc1	4

### C6H9N5O (±2 kJ/mol)

isomer	enthalpy above the lowest of these (kJ/mol)
CNNc1ncnc(C(C)=O)n1	0
CC(C)(CO)n1nnnc1C#N	88

### C9H8F3NO (±3 kJ/mol)

isomer	enthalpy above the lowest of these (kJ/mol)
Nc1cccc(C(=O)CC(F)(F)F)c1	0
CC(=O)Cc1ncccc1C(F)(F)F	28
O=Cc1cccc(NCC(F)(F)F)c1	41
O/C(=C\c1ccncc1)CC(F)(F)F	62
O/C(=C\C(F)(F)F)Cc1ccncc1	69
FC(F)(F)O/C=C\Cc1ccncc1	98
N=C(COc1ccccc1)C(F)(F)F	111
N#CC/C=C/C=C/C=C\OC(F)(F)F	186

### C8H15N3OSi (±2 kJ/mol)

isomer	enthalpy above the lowest of these (kJ/mol)
CC(=O)Nc1cn([Si](C)(C)C)cn1	0
Cc1cc([Si](C)(C)C)nn1C(N)=O	77

### C10H20N2O3 (±1 kJ/mol)

isomer	enthalpy above the lowest of these (kJ/mol)
CO[C@H]1OCCC[C@](CN)(C(C)=O)[C@H]1N	0
CO[C@H]1OCCC[C@](CN)(C(C)=O)[C@@H]1N	1
CO[C@H]1OCCC[C@@](CN)(C(C)=O)[C@@H]1N	5
CO[C@H]1OCCC[C@@](CN)(C(C)=O)[C@H]1N	13

### C3H7BrO4S (±1.7 kJ/mol)

isomer	enthalpy above the lowest of these (kJ/mol)
CS(=O)(=O)CC(O)(O)Br	0
CS(=O)(=O)C(O)(O)CBr	21

### C10H17BO3 (±1 kJ/mol)

isomer	enthalpy above the lowest of these (kJ/mol)
C=C[C@H](OC/C=C/B(O)O)C1CCC1	0
C=C[C@H](OC/C=C\B(O)O)C1CCC1	8